## Calculated isomers (isolated molecules, 298.15 K)

### C11H16O3 (±0.2 kcal/mol)

| isomer | ΔH relative to the lowest isomer listed (kcal/mol) |
| --- | --- |
| C=CC/C=C\CO[C@@H](C=C)CC(=O)O | 0.6 |
| C=CC/C=C/CO[C@@H](C=C)CC(=O)O | 0.0 |

### C9H14OS (±0.5 kcal/mol)

| isomer | ΔH relative to the lowest isomer listed (kcal/mol) |
| --- | --- |
| C=CCCC(=O)SCC1CC1 | 0.0 |
| C=CC/C=C/O[C@@H](C=C)SC | 23.4 |
| C=C[C@@H](S)O/C=C/C1CCC1 | 25.7 |
| CC#CCSC(=O)CC(C)C | 0.6 |
| CSC/C=C/C(=O)CC1CC1 | 5.1 |
| C=C[C@@H](O/C=C\SC)C1CC1 | 29.1 |
| C=C[C@@H](O/C=C/C(=C)C)SC | 16.3 |
| CSCC(=O)/C=C/CC1CC1 | 4.9 |